One bond to hydrogen stretched or pressed, calculated positions (Å) and forces (eV/Å, ±0.009). Atoms in the order of the SMILES, hydrogens last

molecule	bond	relaxed length (Å)	length (Å)	force on H, away from its neighbour (eV/Å)	energy above the relaxed shape (eV)
C=C[C@H](N/C=C/C#N)C(F)(F)F	C5–H18	1.09	1.19	-2.81	0.17
OCC[C@H]1CC[C@@H]1c1cccs1	C5–H20	1.09	0.96	6.40	0.36
C=C[C@@H]1CC[C@H](Oc2ccccc2)CC1	C1–H16	1.08	1.00	3.94	0.16
COCSC(=O)CC(C)C	C7–H16	1.09	1.21	-2.58	0.16

# C=C[C@H](N/C=C/C#N)C(F)(F)F

atom	x (Å)	y (Å)	z (Å)	Fx (eV/Å)	Fy (eV/Å)	Fz (eV/Å)
C1	-1.51	1.56	-0.27	-0.01	0.01	-0.03
C2	-0.83	1.19	0.81	0.03	-0.01	0.05
C3	-0.08	-0.11	0.93	-0.01	0.03	0.00
N4	-0.17	-0.98	-0.21	-0.01	-0.10	-0.13
C5	0.60	-0.83	-1.32	-0.51	-1.77	-1.82
C6	1.55	0.11	-1.51	-0.01	-0.05	-0.07
C7	2.32	0.10	-2.71	0.02	0.01	-0.04
N8	2.95	0.11	-3.68	-0.01	0.00	0.02
C9	-0.54	-0.89	2.15	-0.02	0.01	-0.02
F10	-1.78	-1.37	1.98	0.01	0.01	0.00
F11	0.26	-1.93	2.40	0.01	-0.02	0.01
F12	-0.54	-0.12	3.24	0.00	0.00	0.01
H13	-1.57	0.93	-1.14	0.00	0.00	0.00
H14	-2.02	2.51	-0.30	0.00	0.00	0.00
H15	-0.77	1.85	1.67	0.00	0.00	-0.01
H16	0.98	0.10	1.11	0.00	0.00	0.01
H17	-0.99	-1.56	-0.28	0.00	0.01	0.01
H18	0.38	-1.63	-2.17	0.51	1.89	2.01
H19	1.75	0.89	-0.79	-0.02	-0.02	0.00

# OCC[C@H]1CC[C@@H]1c1cccs1

atom	x (Å)	y (Å)	z (Å)	Fx (eV/Å)	Fy (eV/Å)	Fz (eV/Å)
O1	1.42	2.27	0.75	0.01	0.01	-0.01
C2	0.55	1.66	1.70	0.02	-0.01	-0.01
C3	0.96	0.23	2.04	-0.01	0.01	0.02
C4	0.94	-0.68	0.84	-0.09	0.01	-0.01
C5	1.03	-2.21	1.02	-5.54	2.59	0.46
C6	0.07	-2.36	-0.18	-0.05	0.08	0.05
C7	-0.39	-0.90	0.08	0.00	-0.01	-0.03
C8	-0.76	-0.01	-1.05	-0.02	0.02	0.00
C9	-1.97	0.56	-1.34	0.03	0.01	-0.02
C10	-1.95	1.37	-2.51	-0.03	0.00	0.02
C11	-0.73	1.40	-3.10	0.02	-0.01	0.00
S12	0.41	0.46	-2.24	-0.01	0.00	0.00
H13	1.19	1.94	-0.12	0.00	0.00	0.01
H14	-0.48	1.68	1.33	0.00	0.00	0.00
H15	0.60	2.28	2.59	-0.01	0.01	0.01
H16	1.96	0.24	2.49	-0.01	0.00	0.00
H17	0.27	-0.15	2.80	0.00	0.00	-0.01
H18	1.71	-0.37	0.12	0.02	0.00	-0.01
H19	0.54	-2.52	1.95	-0.09	0.05	-0.02
H20	1.89	-2.63	0.96	5.77	-2.74	-0.43
H21	-0.69	-3.13	-0.16	-0.02	-0.01	-0.01
H22	0.62	-2.42	-1.12	0.02	-0.01	-0.01
H23	-1.22	-0.90	0.79	0.01	0.00	0.00
H24	-2.84	0.41	-0.72	-0.01	0.00	0.00
H25	-2.81	1.90	-2.89	0.01	0.00	0.00
H26	-0.43	1.93	-3.99	0.00	0.01	-0.01

# C=C[C@@H]1CC[C@H](Oc2ccccc2)CC1

atom	x (Å)	y (Å)	z (Å)	Fx (eV/Å)	Fy (eV/Å)	Fz (eV/Å)
C1	-2.79	-2.37	-2.11	-2.90	0.25	2.40
C2	-3.11	-1.23	-1.51	-0.08	-0.01	0.07
C3	-2.45	0.11	-1.69	0.01	-0.02	-0.01
C4	-1.16	0.09	-2.51	0.00	0.01	0.00
C5	0.02	-0.54	-1.77	-0.02	0.01	0.00
C6	0.23	0.15	-0.43	0.03	-0.01	-0.01
O7	1.32	-0.53	0.19	0.01	0.00	0.00
C8	1.99	0.08	1.21	-0.01	0.00	0.01
C9	3.02	-0.67	1.78	-0.02	0.04	0.00
C10	3.78	-0.14	2.81	0.00	-0.01	-0.01
C11	3.53	1.15	3.28	0.00	0.01	0.02
C12	2.51	1.89	2.71	-0.01	0.03	0.00
C13	1.73	1.37	1.68	0.02	-0.02	0.00
C14	-1.03	0.08	0.41	-0.02	-0.04	-0.04
C15	-2.18	0.76	-0.32	-0.03	0.01	0.03
H16	-2.03	-2.44	-2.75	3.03	-0.28	-2.51
H17	-3.36	-3.27	-1.93	-0.03	0.04	0.04
H18	-3.96	-1.23	-0.83	0.00	0.02	0.01
H19	-3.17	0.75	-2.21	0.00	0.00	0.00
H20	-0.90	1.12	-2.77	0.00	-0.01	0.00
H21	-1.32	-0.43	-3.46	0.00	-0.01	0.00
H22	-0.17	-1.59	-1.57	0.00	-0.02	0.00
H23	0.93	-0.47	-2.36	0.00	0.00	0.00
H24	0.52	1.19	-0.61	-0.01	0.00	0.00
H25	3.20	-1.66	1.40	0.01	-0.02	-0.01
H26	4.57	-0.73	3.24	0.00	0.00	0.00
H27	4.13	1.57	4.08	-0.01	-0.01	-0.01
H28	2.30	2.89	3.07	0.00	-0.02	-0.01
H29	0.94	1.97	1.26	-0.01	0.00	-0.01
H30	-0.87	0.55	1.38	0.01	0.01	0.03
H31	-1.26	-0.97	0.58	0.00	0.02	0.00
H32	-1.94	1.82	-0.47	0.00	0.00	0.00
H33	-3.09	0.73	0.29	0.02	0.00	-0.01

# COCSC(=O)CC(C)C

atom	x (Å)	y (Å)	z (Å)	Fx (eV/Å)	Fy (eV/Å)	Fz (eV/Å)
C1	-2.95	-1.39	-0.61	-0.02	-0.02	0.00
O2	-2.59	-2.70	-0.22	0.00	0.01	-0.01
C3	-1.64	-2.73	0.80	-0.01	-0.03	0.00
S4	0.03	-2.23	0.28	0.03	0.01	-0.01
C5	0.08	-0.56	0.90	0.05	0.00	0.11
O6	-0.85	-0.02	1.45	-0.02	0.01	-0.01
C7	1.41	0.13	0.66	0.98	0.20	2.06
C8	1.24	1.52	0.06	0.03	0.01	0.13
C9	2.58	2.24	0.03	0.00	0.04	0.01
C10	0.63	1.44	-1.33	-0.01	0.00	-0.01
H11	-3.74	-1.49	-1.35	0.01	0.00	0.01
H12	-3.31	-0.81	0.24	0.00	0.00	0.00
H13	-2.10	-0.87	-1.05	0.01	0.01	-0.01
H14	-1.56	-3.76	1.13	0.00	0.02	0.00
H15	-1.91	-2.07	1.63	0.00	0.01	0.00
H16	1.94	0.20	1.74	-1.14	-0.19	-2.31
H17	2.04	-0.49	0.02	0.06	-0.01	0.07
H18	0.56	2.07	0.72	0.01	-0.01	-0.02
H19	2.48	3.24	-0.39	0.00	-0.01	0.00
H20	3.29	1.69	-0.60	0.01	-0.01	0.00
H21	3.01	2.33	1.02	-0.01	-0.01	-0.02
H22	1.28	0.88	-2.00	0.00	-0.01	-0.01
H23	0.49	2.44	-1.75	0.01	-0.02	0.02
H24	-0.35	0.95	-1.31	0.00	0.00	0.00